Computed conformers (gas phase, atoms numbered as in the SMILES, hydrogens last, from a machine-learned potential, ±0.4 kJ/mol):

CP(C)N(C(=O)O)[C@@H]1CO1:

| conformer | shape | relative energy (kJ/mol) |
| --- | --- | --- |
| 1 | C1-P2-N4-C5 48°; P2-N4-C5-O6 6°; N4-C5-O7-H17 -179°; P2-N4-C8-C9 -36° | 0.00 |
| 2 | C1-P2-N4-C5 -150°; P2-N4-C5-O6 170°; N4-C5-O7-H17 178°; P2-N4-C8-C9 128° | 3.28 |
| 3 | C1-P2-N4-C5 60°; P2-N4-C5-O6 -9°; N4-C5-O7-H17 180°; P2-N4-C8-C9 124° | 3.79 |
| 4 | C1-P2-N4-C5 -133°; P2-N4-C5-O6 175°; N4-C5-O7-H17 5°; P2-N4-C8-C9 117° | 6.91 |

C#CCBCF:

| conformer | shape | relative energy (kJ/mol) |
| --- | --- | --- |
| 1 | C2-C3-B4-C5 0°; C3-B4-C5-F6 180° | 0.00 |
| 2 | C2-C3-B4-C5 180°; C3-B4-C5-F6 0° | 0.12 |
| 3 | C2-C3-B4-C5 92°; C3-B4-C5-F6 5° | 0.67 |
| 4 | C2-C3-B4-C5 96°; C3-B4-C5-F6 -173° | 5.39 |

C#Cc1c(CC(N)N)ncc([N+](=O)[O-])c1C(=O)O:

| conformer | shape | relative energy (kJ/mol) |
| --- | --- | --- |
| 1 | C3-C4-C5-C6 103°; C4-C5-C6-N7 177°; C5-C6-N7-H23 -176°; C5-C6-N8-H25 178°; C10-C11-N12-O13 11° | 0.00 |
| 2 | C3-C4-C5-C6 98°; C4-C5-C6-N7 67°; C5-C6-N7-H23 -53°; C5-C6-N8-H25 -60°; C10-C11-N12-O13 12° | 0.28 |
| 3 | C3-C4-C5-C6 -177°; C4-C5-C6-N7 -68°; C5-C6-N7-H23 68°; C5-C6-N8-H25 -170°; C10-C11-N12-O13 6° | 0.48 |
| 4 | C3-C4-C5-C6 -177°; C4-C5-C6-N7 -176°; C5-C6-N7-H23 -57°; C5-C6-N8-H25 -70°; C10-C11-N12-O13 -172° | 2.05 |
| 5 | C3-C4-C5-C6 80°; C4-C5-C6-N7 -178°; C5-C6-N7-H23 -59°; C5-C6-N8-H25 -71°; C10-C11-N12-O13 170° | 2.30 |

FC(F)c1ccc(-c2ccc(Cl)cc2)o1:

| conformer | shape | relative energy (kJ/mol) |
| --- | --- | --- |
| 1 | F1-C2-C4-C5 -8°; C6-C7-C8-C9 -172° | 0.00 |
| 2 | F1-C2-C4-C5 121°; C6-C7-C8-C9 -6° | 0.43 |
| 3 | F1-C2-C4-C5 -58°; C6-C7-C8-C9 -180° | 3.18 |